Computed reaction thermochemistry (gas phase, 298.15 K, ±0.04 eV)

reaction	type	heat of reaction (eV)	ΔG (eV)
C=CCNS(=O)(=O)c1cccc(C(N)=O)c1 + O (water) ⇌ C=CCNS(=O)(=O)c1cccc(C(=O)O)c1 + N (ammonia)	hydrolysis of the C(=O)-N bond	0.016	0.013
C=CCNS(=O)(=O)c1cccc(C(N)=O)c1 + O[N+](=O)[O-] (nitric acid) ⇌ C=CCNS(=O)(=O)c1cc(C(N)=O)cc([N+](=O)[O-])c1 + O (water)	nitration of the aromatic ring with nitric acid	-1.165	-1.114
C=CCNS(=O)(=O)c1cccc(C(N)=O)c1 + Br (hydrogen bromide) ⇌ CC(Br)CNS(=O)(=O)c1cccc(C(N)=O)c1	addition of hydrogen bromide to the C=C bond	-0.916	-0.418
C=CCNS(=O)(=O)c1cccc(C(N)=O)c1 + ClCl (chlorine) ⇌ C=CC(Cl)NS(=O)(=O)c1cccc(C(N)=O)c1 + Cl (hydrogen chloride)	chlorination of a saturated carbon	-1.321	-1.274
C=CCNS(=O)(=O)c1cccc(C2CC2)c1 + O[N+](=O)[O-] (nitric acid) ⇌ C=CCNS(=O)(=O)c1cc(C2CC2)ccc1[N+](=O)[O-] + O (water)	nitration of the aromatic ring with nitric acid	-1.116	-1.024
C=CCNS(=O)(=O)c1cccc(C2CC2)c1 + [H][H] (hydrogen) ⇌ C=CCNS(=O)(=O)c1cccc(CCC)c1	opening of the three-membered ring with hydrogen	-1.590	-1.244
C=CCNS(=O)(=O)c1cccc(C2CC2)c1 + ClCl (chlorine) ⇌ C=CCNS(=O)(=O)c1cccc(C2CC2)c1Cl + Cl (hydrogen chloride)	chlorination of the aromatic ring	-1.174	-1.130
C=CCNS(=O)(=O)c1cccc(C2CC2)c1 + O (water) ⇌ O=S(=O)(NCCCO)c1cccc(C2CC2)c1	addition of water to the C=C bond	-0.412	0.078
C=CCNS(=O)(=O)c1cccc(CC)c1 + [H][H] (hydrogen) ⇌ CCCNS(=O)(=O)c1cccc(CC)c1	hydrogenation of the C=C bond	-1.334	-0.964
C=CCNS(=O)(=O)c1cccc(CC)c1 + C=CC=C (1,3-butadiene) ⇌ CCc1cccc(S(=O)(=O)NCC2CC=CCC2)c1	Diels-Alder reaction with 1,3-butadiene	-1.754	-1.087
C=CCNS(=O)(=O)c1cccc(CC)c1 + Cl (hydrogen chloride) ⇌ CCc1cccc(S(=O)(=O)NCC(C)Cl)c1	addition of hydrogen chloride to the C=C bond	-0.818	-0.326
C=CCNS(=O)(=O)c1cccc(CC)c1 + Br (hydrogen bromide) ⇌ CCc1cccc(S(=O)(=O)NCC(C)Br)c1	addition of hydrogen bromide to the C=C bond	-0.899	-0.396